**Geometry and vibrations, computed (gas phase, Å, at the energy minimum)**

COC/C=C\C(=O)CC1CC1, C9H14O2:

25
C9H14O2
C -1.4999 0.3494 4.5505
O -1.7649 -0.5520 3.5020
C -1.1417 -0.1392 2.3039
C -1.4960 -1.1396 1.2551
C -1.0986 -1.1318 -0.0241
C -0.2155 -0.0924 -0.5940
O 0.1935 0.8415 0.0717
C 0.1340 -0.2473 -2.0591
C 1.1363 0.7545 -2.5462
C 2.5959 0.4373 -2.4231
C 1.9370 0.4422 -3.7769
H -1.8809 1.3483 4.3175
H -0.4260 0.4233 4.7469
H -2.0009 -0.0281 5.4368
H -1.4773 0.8626 2.0131
H -0.0552 -0.0739 2.4296
H -2.1419 -1.9371 1.6020
H -1.4295 -1.9212 -0.6867
H -0.8036 -0.1816 -2.6220
H 0.5010 -1.2660 -2.2180
H 0.8618 1.7876 -2.3911
H 2.8621 -0.5196 -1.9980
H 3.2715 1.2433 -2.1839
H 2.1737 1.2507 -4.4510
H 1.7652 -0.5111 -4.2553

Frequencies (harmonic, cm-1): 18, 46, 70, 84, 104, 135, 164, 238, 258, 271, 335, 357, 377, 450, 532, 571, 698, 743, 780, 818, 848, 886, 909, 968, 979, 1002, 1012, 1048, 1051, 1061, 1075, 1100, 1133, 1161, 1175, 1188, 1201, 1214, 1231, 1250, 1252, 1266, 1340, 1374, 1430, 1451, 1461, 1477, 1477, 1489, 1500, 1517, 1522, 1673, 1745, 2995, 2999, 3013, 3027, 3052, 3053, 3142, 3142, 3148, 3165, 3184, 3184, 3229, 3243
Zero-point energy: 134.5 kcal/mol
Entropy at 298.15 K (vibrations below 60 cm^-1 counted as 60): 463.1 J/(mol K)
Rotational constants (GHz): 3.535, 0.380, 0.355

COC/C=C/C(=O)CCc1ccccc1, C13H16O2:

31
C13H16O2
C 2.0850 3.4939 4.1831
O 1.6174 2.8852 3.0013
C 1.4823 3.8191 1.9625
C 0.9525 3.1687 0.7349
C 0.6459 1.8747 0.6324
C 0.1054 1.3230 -0.6371
O -0.0752 2.0127 -1.6216
C -0.2050 -0.1552 -0.6297
C -0.8268 -0.6515 -1.9277
C -1.1025 -2.1285 -1.8752
C -2.2503 -2.6146 -1.2476
C -2.4888 -3.9807 -1.1545
C -1.5784 -4.8856 -1.6908
C -0.4328 -4.4137 -2.3207
C -0.1989 -3.0453 -2.4104
H 1.3933 4.2685 4.5269
H 3.0703 3.9449 4.0323
H 2.1581 2.7182 4.9389
H 0.8034 4.6296 2.2625
H 2.4511 4.2878 1.7396
H 0.8030 3.8062 -0.1296
H 0.7814 1.2080 1.4729
H -0.8603 -0.3621 0.2218
H 0.7256 -0.6904 -0.4143
H -0.1582 -0.4197 -2.7560
H -1.7493 -0.1000 -2.1113
H -2.9661 -1.9144 -0.8349
H -3.3856 -4.3385 -0.6680
H -1.7637 -5.9482 -1.6239
H 0.2759 -5.1097 -2.7474
H 0.6914 -2.6826 -2.9086

Frequencies (harmonic, cm-1): 17, 33, 40, 52, 71, 86, 102, 155, 169, 223, 233, 251, 264, 326, 341, 410, 416, 520, 542, 559, 600, 629, 710, 730, 751, 767, 820, 841, 859, 914, 925, 956, 986, 999, 1004, 1010, 1019, 1041, 1050, 1050, 1078, 1100, 1122, 1159, 1174, 1175, 1188, 1198, 1234, 1239, 1270, 1285, 1302, 1316, 1335, 1340, 1363, 1404, 1422, 1457, 1481, 1487, 1496, 1501, 1502, 1520, 1534, 1632, 1655, 1694, 1753, 2963, 2986, 2998, 3021, 3055, 3057, 3060, 3109, 3146, 3165, 3167, 3169, 3185, 3194, 3197, 3206
Zero-point energy: 163.8 kcal/mol
Entropy at 298.15 K (vibrations below 60 cm^-1 counted as 60): 530.5 J/(mol K)
Rotational constants (GHz): 1.400, 0.180, 0.169

COC/C=C\C(=O)CF, C6H9FO2:

18
C6H9FO2
C -2.5582 -1.8673 1.3896
O -2.1461 -1.2549 0.1900
C -0.8973 -0.6173 0.3447
C -0.5582 0.0138 -0.9629
C 0.5454 0.7187 -1.2547
C 1.6024 0.9626 -0.2657
O 1.5670 0.5470 0.8787
C 2.8145 1.7786 -0.6723
F 2.7632 2.1880 -1.9899
H -3.5146 -2.3439 1.1977
H -1.8368 -2.6223 1.7155
H -2.6757 -1.1291 2.1886
H -0.9363 0.1358 1.1404
H -0.1236 -1.3350 0.6412
H -1.3040 -0.1345 -1.7345
H 0.6799 1.1279 -2.2439
H 3.7074 1.1725 -0.5280
H 2.8709 2.6594 -0.0344

Frequencies (harmonic, cm-1): 24, 62, 102, 111, 135, 196, 238, 261, 334, 439, 447, 511, 582, 693, 707, 858, 985, 1007, 1025, 1051, 1060, 1096, 1173, 1189, 1210, 1224, 1252, 1253, 1268, 1374, 1390, 1453, 1476, 1483, 1488, 1500, 1517, 1664, 1738, 2992, 2999, 3021, 3054, 3072, 3131, 3144, 3174, 3222
Zero-point energy: 90.6 kcal/mol
Entropy at 298.15 K (vibrations below 60 cm^-1 counted as 60): 417.6 J/(mol K)
Rotational constants (GHz): 5.192, 0.624, 0.563

COC/C=C\C(=O)CO, C6H10O3:

19
C6H10O3
C -1.6048 3.1386 0.7940
O -1.8040 1.7520 0.9458
C -0.7377 1.0203 0.3833
C -1.0394 -0.4274 0.5805
C -0.2799 -1.4602 0.1911
C 0.9992 -1.3013 -0.5121
O 1.4806 -0.2178 -0.8007
C 1.7413 -2.5638 -0.8866
O 2.9283 -2.2758 -1.5610
H -0.6871 3.4623 1.2937
H -2.4559 3.6389 1.2457
H -1.5429 3.4135 -0.2631
H 0.2137 1.2844 0.8594
H -0.6222 1.2501 -0.6821
H -1.9732 -0.6248 1.0927
H -0.6080 -2.4716 0.3928
H 1.0802 -3.1796 -1.5057
H 1.9385 -3.1273 0.0320
H 2.9734 -1.3105 -1.5996

Frequencies (harmonic, cm-1): 30, 96, 99, 118, 137, 223, 238, 284, 328, 366, 442, 449, 555, 569, 702, 746, 897, 976, 1007, 1021, 1051, 1060, 1099, 1169, 1177, 1189, 1215, 1251, 1253, 1259, 1315, 1377, 1444, 1466, 1478, 1490, 1494, 1500, 1517, 1676, 1739, 2993, 2999, 3006, 3023, 3036, 3056, 3145, 3169, 3188, 3712
Zero-point energy: 98.4 kcal/mol
Entropy at 298.15 K (vibrations below 60 cm^-1 counted as 60): 416.0 J/(mol K)
Rotational constants (GHz): 5.060, 0.630, 0.566